# Reaction enthalpies from bond strengths, computed (isolated molecules, 298.15 K, bond dissociation enthalpies in kcal/mol, ±0.5 kcal/mol)

CC(=O)c1cnoc1 + hydrogen ([H][H]) -> O=Cc1cnoc1 + methane (C); broken C-C in CC(=O)c1cnoc1 85.6, H-H in hydrogen ([H][H]) 104.1; formed C-H in O=Cc1cnoc1 90.6, C-H in methane (C) 104.7; ΔH 189.7 - 195.3 = -5.6 kcal/mol

CC(=O)c1cnsc1 + hydrogen peroxide (OO) -> methanol (CO) + O=C(O)c1cnsc1; broken C-C in CC(=O)c1cnsc1 85.8, O-O in hydrogen peroxide (OO) 50.1; formed C-O in methanol (CO) 91.8, C-O in O=C(O)c1cnsc1 109.9; ΔH 135.9 - 201.7 = -65.8 kcal/mol